Computed enthalpies of homolysis (isolated molecules, 298.15 K, ±0.6 kcal/mol):

CC(=O)c1nccc(F)n1:

bond: radicals formed | enthalpy of homolysis (kcal/mol)
- C-C: methyl radical, [CH3] + O=[C]c1nccc(F)n1 | 86.8
- C-C: acetyl radical, C[C]=O + Fc1ccn[c]n1 | 91.4
- C-H: [CH2]C(=O)c1nccc(F)n1 + hydrogen atom, [H] | 95.5
- C-H: CC(=O)c1n[c]cc(F)n1 + hydrogen atom, [H] | 108.1
- C-H: CC(=O)c1nc[c]c(F)n1 + hydrogen atom, [H] | 116.6
- C-F: CC(=O)c1n[c]ccn1 + fluorine atom, [F] | 125.6

CC(=O)c1nccc(S(C)(=O)=O)n1:

- C-S: CC(=O)c1n[c]ccn1 + C[S](=O)=O | 74.2
- C-S: CC(=O)c1nccc([S](=O)=O)n1 + methyl radical, [CH3] | 74.7
- C-C: methyl radical, [CH3] + CS(=O)(=O)c1ccnc([C]=O)n1 | 87.6
- C-C: acetyl radical, C[C]=O + CS(=O)(=O)c1ccn[c]n1 | 92.1
- C-H: [CH2]C(=O)c1nccc(S(C)(=O)=O)n1 + hydrogen atom, [H] | 95.4
- C-H: [CH2]S(=O)(=O)c1ccnc(C(C)=O)n1 + hydrogen atom, [H] | 104.8
- C-H: CC(=O)c1n[c]cc(S(C)(=O)=O)n1 + hydrogen atom, [H] | 107.8
- C-H: CC(=O)c1nc[c]c(S(C)(=O)=O)n1 + hydrogen atom, [H] | 117.1

CC(C)(C)c1ccnc(-c2ccccc2)n1:

- C-C: methyl radical, [CH3] + C[C](C)c1ccnc(-c2ccccc2)n1 | 76.5
- C-C: tert-butyl radical, C[C](C)C + [c]1ccnc(-c2ccccc2)n1 | 96.1
- C-H: [CH2]C(C)(C)c1ccnc(-c2ccccc2)n1 + hydrogen atom, [H] | 102.4
- C-H: CC(C)(C)c1c[c]nc(-c2ccccc2)n1 + hydrogen atom, [H] | 105.9
- C-H: CC(C)(C)c1ccnc(-c2c[c]ccc2)n1 + hydrogen atom, [H] | 112.6
- C-H: CC(C)(C)c1ccnc(-c2cc[c]cc2)n1 + hydrogen atom, [H] | 112.7
- C-H: CC(C)(C)c1ccnc(-c2[c]cccc2)n1 + hydrogen atom, [H] | 113.6
- C-H: CC(C)(C)c1[c]cnc(-c2ccccc2)n1 + hydrogen atom, [H] | 113.6
- C-C: CC(C)(C)c1ccn[c]n1 + phenyl radical, [c]1ccccc1 | 117.2